Calculated bond strengths (isolated molecules, 298.15 K, ±2 kJ/mol)

**O=C1NCC1CF**

bond: radicals formed, bond dissociation enthalpy (kJ/mol)
- C-F: [CH2]C1CNC1=O + [F], 466.8
- N-H: O=C1[N]CC1CF + [H], 453.9
- C-H: O=C1NC[C]1CF + [H], 417.9
- C-H: O=C1NCC1[CH]F + [H], 413.0
- C-H: O=C1N[CH]C1CF + [H], 412.5
- C-C: O=C1[CH]CN1 + [CH2]F, 386.2

**COC(=O)c1nc(F)cs1**

- C-F: COC(=O)c1n[c]cs1 + [F], 532.3
- C-H: COC(=O)c1nc(F)[c]s1 + [H], 504.6
- C-C: CO[C]=O + Fc1cs[c]n1, 438.9
- C-O: C[O] + O=[C]c1nc(F)cs1, 420.1
- C-H: [CH2]OC(=O)c1nc(F)cs1 + [H], 416.7
- C-O: [CH3] + [O]C(=O)c1nc(F)cs1, 377.1